## Heats of reaction, computed (isolated molecules, 298.15 K, machine-learned potential, ±0.9 kcal/mol)

reaction: heat of reaction (kcal/mol) | Gibbs energy of reaction (kcal/mol)
- N#Cc1ccc(COC(=S)CC(F)F)cc1 + ClCl -> N#Cc1ccc(C(Cl)OC(=S)CC(F)F)cc1 + Cl: -27.1 | -26.6